Conformers of CO[C@H]1CC[C@H](N)C[C@H]1S(C)(=O)=O, computed (isolated molecules, atoms numbered as in the SMILES, hydrogens last, ±0.4 kJ/mol)

conformer: shape, ΔE (kJ/mol)
- 1: C1-O2-C3-C4 68°; C5-C6-N7-H23 176°; C8-C9-S10-C11 -160°; O2 on C3 equatorial; N7 on C6 equatorial; S10 on C9 axial, 0.0
- 2: C1-O2-C3-C4 69°; C5-C6-N7-H23 175°; C8-C9-S10-C11 -162°; O2 on C3 equatorial; N7 on C6 equatorial; S10 on C9 axial, 2.6
- 3: C1-O2-C3-C4 154°; C5-C6-N7-H23 175°; C8-C9-S10-C11 -165°; O2 on C3 equatorial; N7 on C6 equatorial; S10 on C9 axial, 3.2
- 4: C1-O2-C3-C4 155°; C5-C6-N7-H23 -53°; C8-C9-S10-C11 -168°; O2 on C3 equatorial; N7 on C6 equatorial; S10 on C9 axial, 7.5
- 5: C1-O2-C3-C4 161°; C5-C6-N7-H23 60°; C8-C9-S10-C11 97°; O2 on C3 equatorial; N7 on C6 equatorial; S10 on C9 axial, 10.3